Deprotonation enthalpy by substituent (computed, isolated molecules, 298.15 K, ±0.02 eV)

| substituent | molecule | product | deprotonation enthalpy (eV) |
| --- | --- | --- | --- |
| nitro | O=C(CC1CC1)C[N+](=O)[O-] | O=C([CH-][N+](=O)[O-])CC1CC1 | 14.342 |
| propynyl | CC#CCC(=O)CC1CC1 | CC#C[CH-]C(=O)CC1CC1 | 15.279 |
| fluoro | O=C(CF)CC1CC1 | O=C([CH-]F)CC1CC1 | 15.731 |
| carboxy | O=C(O)CC(=O)CC1CC1 | O=C(O)[CH-]C(=O)CC1CC1 | 14.298 |
| methylsulfonyl | CS(=O)(=O)CC(=O)CC1CC1 | CS(=O)(=O)[CH-]C(=O)CC1CC1 | 14.715 |
| acetoxy | CC(=O)OCC(=O)CC1CC1 | CC(=O)O[CH-]C(=O)CC1CC1 | 15.545 |
| H | CC(=O)CC1CC1 | [CH2-]C(=O)CC1CC1 | 15.901 |
| acetyl | CC(=O)CC(=O)CC1CC1 | CC(=O)[CH-]C(=O)CC1CC1 | 14.731 |
| methylthio | CSCC(=O)CC1CC1 | CS[CH-]C(=O)CC1CC1 | 15.416 |
| aminomethyl | NCCC(=O)CC1CC1 | NC[CH-]C(=O)CC1CC1 | 15.740 |
| dimethoxyphosphoryl | COP(=O)(CC(=O)CC1CC1)OC | COP(=O)([CH-]C(=O)CC1CC1)OC | 14.891 |
| hydroxymethyl | O=C(CCO)CC1CC1 | O=C([CH-]CO)CC1CC1 | 15.466 |

| substituent | molecule | product | deprotonation enthalpy (eV) |
| --- | --- | --- | --- |
| methyl | CCC(N=O)[N+](=O)[O-] | CC[C-](N=O)[N+](=O)[O-] | 13.905 |
| H | CC(N=O)[N+](=O)[O-] | C[C-](N=O)[N+](=O)[O-] | 13.882 |
| methoxy | COCC(N=O)[N+](=O)[O-] | COC[C-](N=O)[N+](=O)[O-] | 13.750 |
| trifluoromethyl | O=NC(CC(F)(F)F)[N+](=O)[O-] | O=N[C-](CC(F)(F)F)[N+](=O)[O-] | 13.483 |
| methoxycarbonyl | COC(=O)CC(N=O)[N+](=O)[O-] | COC(=O)C[C-](N=O)[N+](=O)[O-] | 13.659 |
| 4-cyanophenyl | N#Cc1ccc(CC(N=O)[N+](=O)[O-])cc1 | N#Cc1ccc(C[C-](N=O)[N+](=O)[O-])cc1 | 13.405 |

| substituent | molecule | product | deprotonation enthalpy (eV) |
| --- | --- | --- | --- |
| dimethylamino | C#CCC(=O)CN(C)C | C#C[CH-]C(=O)CN(C)C | 15.168 |
| acetamido | C#CCC(=O)CNC(C)=O | C#C[CH-]C(=O)CNC(C)=O | 14.645 |
| cyclopropyl | C#CCC(=O)CC1CC1 | C#C[CH-]C(=O)CC1CC1 | 15.103 |
| hydroxy | C#CCC(=O)CO | C#C[CH-]C(=O)CO | 14.747 |
| methylsulfonyl | C#CCC(=O)CS(C)(=O)=O | C#C[CH-]C(=O)CS(C)(=O)=O | 14.564 |
| benzyl | C#CCC(=O)CCc1ccccc1 | C#C[CH-]C(=O)CCc1ccccc1 | 14.981 |
| phenyl | C#CCC(=O)Cc1ccccc1 | C#C[CH-]C(=O)Cc1ccccc1 | 14.963 |
| methoxy | C#CCC(=O)COC | C#C[CH-]C(=O)COC | 15.095 |
| ethynyl | C#CCC(=O)CC#C | C#C[CH-]C(=O)CC#C | 14.975 |
| amino | C#CCC(=O)CN | C#C[CH-]C(=O)CN | 15.048 |
| acetoxy | C#CCC(=O)COC(C)=O | C#C[CH-]C(=O)COC(C)=O | 14.881 |
| nitro | C#CCC(=O)C[N+](=O)[O-] | C#C[CH-]C(=O)C[N+](=O)[O-] | 14.548 |